Geometry (calculated, gas phase, Å, at the energy minimum):

23
C6H13NO2S
H 0.29 1.28 2.14
H -1.97 0.65 -0.81
C -0.28 0.35 2.20
H -0.55 1.55 -0.29
H 1.64 0.25 0.19
H -2.13 1.29 1.59
H -2.11 -0.45 1.40
H 1.65 -1.50 -0.01
C -1.10 0.61 -0.17
C -0.19 -0.54 -0.59
H 0.66 1.67 -2.97
O -0.93 -0.22 -3.06
O 1.17 -1.48 -2.60
C -1.50 0.45 1.30
H 1.50 -0.86 2.40
C 0.62 -0.80 1.76
C 1.04 -0.66 0.30
S 0.26 -0.41 -2.30
H -0.75 -1.48 -0.57
H -0.58 0.22 3.24
H 0.08 -1.75 1.89
H 2.07 0.82 -2.66
N 1.12 0.99 -2.38
SMILES: NS(=O)(=O)C1CCCCC1

23
C7H11NO4
H 2.70 -2.35 3.37
C -0.33 1.81 -0.29
H 0.88 -2.27 -0.70
H -0.88 1.62 0.64
C 1.45 -1.45 -0.26
C -2.98 3.29 -2.35
C -1.36 1.91 -1.40
H -0.22 -0.46 0.82
O -1.67 1.03 -2.15
O -1.93 3.13 -1.39
O 0.24 -3.01 1.50
H 2.23 -1.12 -0.94
O 2.11 -1.91 0.93
C 1.39 -2.72 1.72
H 1.55 -3.70 3.59
C 2.20 -3.19 2.89
H -3.75 2.55 -2.20
H 0.18 2.77 -0.20
H 2.96 -3.88 2.53
C 0.53 -0.31 0.05
H -3.37 4.29 -2.19
H -2.58 3.20 -3.36
N 0.64 0.78 -0.60
SMILES: COC(=O)C/N=C/COC(C)=O